Computed bonds broken and formed (isolated molecules, 298.15 K, bond dissociation enthalpies in kJ/mol, ±2 kJ/mol)

O=C(O)CNC(=O)CO + OO -> O=C(CO)NCO + O=C(O)O: ΔH -282.1 kJ/mol
  broken: C-C in O=C(O)CNC(=O)CO 361.9, O-O in OO 209.5
  formed: C-O in O=C(CO)NCO 388.3, C-O in O=C(O)O 465.2